# Vibrations, calculated (isolated molecules, harmonic)

## CS[C@H]1C[C@H]2CCN[C@@H]2[C@@H]([C@H](/C=N/O)NC2CCCC2)N1, C15H28N4OS

Vibrational wavenumbers, cm⁻¹: 23, 28, 36, 50, 58, 62, 73, 85, 111, 119, 135, 160, 170, 184, 191, 196, 236, 249, 267, 295, 327, 353, 368, 403, 412, 430, 473, 493, 501, 555, 575, 615, 642, 673, 695, 703, 741, 783, 800, 815, 818, 832, 853, 881, 891, 901, 905, 925, 939, 955, 960, 964, 971, 978, 981, 987, 999, 1024, 1029, 1038, 1072, 1081, 1090, 1105, 1113, 1122, 1132, 1147, 1157, 1169, 1182, 1198, 1201, 1207, 1217, 1239, 1248, 1254, 1258, 1271, 1277, 1296, 1300, 1311, 1319, 1321, 1325, 1330, 1337, 1342, 1351, 1356, 1360, 1363, 1369, 1376, 1400, 1403, 1417, 1441, 1463, 1471, 1482, 1483, 1491, 1493, 1496, 1496, 1501, 1515, 1522, 1528, 1694, 2973, 2984, 2988, 3012, 3022, 3025, 3044, 3049, 3050, 3050, 3062, 3065, 3073, 3084, 3084, 3088, 3099, 3099, 3101, 3107, 3119, 3123, 3138, 3157, 3477, 3481, 3482, 3842
Zero-point energy: 272.9 kcal/mol
Entropy at 298.15 K (vibrations below 60 cm^-1 counted as 60): 652.9 J/(mol K)
Rotational constants (GHz): 0.340, 0.174, 0.151

## NC(=O)[C@H]1CC[C@H](CCC[C@@H]2C[C@H](S)C2)C1, C13H23NOS

Vibrational wavenumbers, cm⁻¹: 17, 22, 26, 32, 55, 72, 108, 130, 151, 189, 207, 223, 224, 228, 270, 286, 344, 350, 381, 428, 433, 460, 530, 564, 569, 604, 679, 739, 743, 745, 787, 808, 828, 848, 864, 894, 925, 928, 941, 961, 973, 999, 1001, 1016, 1032, 1043, 1060, 1072, 1082, 1094, 1122, 1129, 1136, 1151, 1167, 1173, 1220, 1223, 1236, 1246, 1256, 1264, 1274, 1276, 1283, 1298, 1308, 1313, 1319, 1330, 1336, 1347, 1349, 1365, 1389, 1410, 1418, 1422, 1477, 1480, 1486, 1488, 1493, 1503, 1508, 1510, 1627, 1764, 2694, 2999, 3004, 3013, 3019, 3023, 3032, 3036, 3041, 3046, 3048, 3049, 3055, 3059, 3071, 3081, 3093, 3106, 3122, 3122, 3126, 3606, 3747
Zero-point energy: 216.2 kcal/mol
Entropy at 298.15 K (vibrations below 60 cm^-1 counted as 60): 575.1 J/(mol K)
Rotational constants (GHz): 1.060, 0.129, 0.122

## NC(=O)[C@H]1CC[C@@H](CCC[C@@H]2C[C@H](S)C2)C1, C13H23NOS

Vibrational wavenumbers, cm⁻¹: 3, 19, 22, 27, 57, 66, 90, 115, 132, 146, 180, 192, 199, 237, 262, 281, 341, 349, 375, 417, 438, 464, 538, 573, 587, 617, 637, 742, 751, 757, 778, 807, 827, 855, 867, 887, 900, 941, 960, 969, 975, 996, 1006, 1022, 1034, 1058, 1064, 1070, 1082, 1084, 1098, 1135, 1140, 1149, 1159, 1197, 1221, 1231, 1243, 1256, 1259, 1262, 1268, 1275, 1291, 1293, 1306, 1309, 1325, 1326, 1336, 1338, 1350, 1366, 1390, 1408, 1415, 1434, 1478, 1486, 1488, 1489, 1493, 1503, 1509, 1514, 1626, 1763, 2701, 2992, 3005, 3007, 3016, 3034, 3036, 3038, 3040, 3042, 3045, 3052, 3059, 3067, 3072, 3090, 3097, 3100, 3122, 3125, 3128, 3612, 3756
Zero-point energy: 216.1 kcal/mol
Entropy at 298.15 K (vibrations below 60 cm^-1 counted as 60): 583.6 J/(mol K)
Rotational constants (GHz): 1.877, 0.107, 0.106

## NC(=O)[C@H]1CC[C@@H](CCC[C@@H]2C[C@@H](S)C2)C1, C13H23NOS

Vibrational wavenumbers, cm⁻¹: 3, 12, 24, 35, 41, 71, 97, 121, 136, 143, 177, 210, 223, 240, 274, 287, 313, 351, 378, 419, 441, 470, 564, 588, 611, 641, 662, 702, 744, 761, 772, 811, 828, 854, 856, 899, 902, 944, 958, 972, 974, 980, 1000, 1013, 1026, 1056, 1068, 1076, 1085, 1088, 1094, 1118, 1143, 1151, 1157, 1189, 1216, 1230, 1237, 1257, 1258, 1267, 1270, 1278, 1286, 1290, 1298, 1307, 1320, 1333, 1337, 1343, 1352, 1366, 1387, 1408, 1415, 1432, 1471, 1485, 1487, 1489, 1492, 1497, 1508, 1512, 1625, 1763, 2697, 2992, 3003, 3006, 3017, 3032, 3035, 3040, 3040, 3045, 3046, 3054, 3064, 3065, 3073, 3096, 3102, 3104, 3115, 3118, 3125, 3612, 3757
Zero-point energy: 216.2 kcal/mol
Entropy at 298.15 K (vibrations below 60 cm^-1 counted as 60): 580.8 J/(mol K)
Rotational constants (GHz): 0.990, 0.132, 0.122

## COC(=O)c1cccc([P@](C)C/C=N\O)c1, C11H14NO3P

Vibrational wavenumbers, cm⁻¹: 16, 34, 48, 76, 96, 102, 114, 160, 185, 196, 201, 212, 263, 287, 318, 339, 349, 356, 389, 415, 428, 503, 510, 547, 641, 666, 690, 703, 735, 748, 762, 828, 834, 862, 898, 910, 912, 932, 942, 958, 1008, 1012, 1015, 1040, 1103, 1126, 1160, 1186, 1188, 1204, 1221, 1226, 1293, 1327, 1331, 1336, 1346, 1385, 1441, 1454, 1468, 1477, 1479, 1496, 1508, 1513, 1625, 1637, 1701, 1779, 3035, 3065, 3066, 3125, 3132, 3132, 3149, 3162, 3180, 3181, 3196, 3214, 3222, 3845
Zero-point energy: 148.6 kcal/mol
Entropy at 298.15 K (vibrations below 60 cm^-1 counted as 60): 548.8 J/(mol K)
Rotational constants (GHz): 0.684, 0.286, 0.237